**Proton affinities (calculated, isolated molecules, 298.15 K, ±0.5 kcal/mol)**

Cc1cc(C(C)(C)C)no1

ion formed: atom | proton affinity (kcal/mol)
- Cc1cc(C(C)(C)C)[nH+]o1: N | 217.1

Cc1cc(C(C)C)no1

- Cc1cc(C(C)C)[nH+]o1: N | 215.9